Geometry (calculated, isolated molecules, Å, at the energy minimum):

**COC(=O)/C(=N\c1ccccc1Br)c1ccns1, C12H9BrN2O2S**

Rotational constants (GHz): 0.432, 0.227, 0.176

27
COC(=O)/C(=N\c1ccccc1Br)c1ccns1 C12H9BrN2O2S
C 0.7267 -2.3638 -0.9017
O 0.0637 2.2899 0.4890
C 0.0201 1.1031 0.6881
H 2.8171 0.4074 2.0828
C 1.9859 -0.5541 -2.5826
C 2.1561 1.1245 1.6122
H 3.4565 -2.0935 -2.8757
N -4.8453 0.5853 1.4635
H 1.9136 1.9371 2.2913
H 0.3568 0.7708 -2.1090
O 0.9701 0.3860 1.2795
C 1.9099 -2.7192 -1.5324
H 2.6027 1.5281 0.7073
C 0.8069 -0.1986 -1.9402
C 0.1677 -1.0986 -1.0849
C -2.4541 0.5948 0.8393
Br -0.1123 -3.5817 0.2636
H 2.3282 -3.6999 -1.3605
C -2.8051 1.6904 1.5926
N -1.0604 -0.7802 -0.4824
H 2.4657 0.1510 -3.2460
C -4.1799 1.6316 1.9169
H -4.7117 2.3718 2.4968
S -3.8345 -0.3869 0.6102
C -1.1533 0.2310 0.2924
C 2.5404 -1.8120 -2.3774
H -2.1314 2.4859 1.8672

**O=[N+]([O-])[C@H]1C=C(c2ccc(F)cc2)C1, C10H8FNO2**

Rotational constants (GHz): 2.540, 0.271, 0.254

22
O=[N+]([O-])[C@H]1C=C(c2ccc(F)cc2)C1 C10H8FNO2
F -2.1270 -1.9699 3.9449
C 0.4175 -0.2228 -1.8797
C -1.4526 -2.2450 1.7152
C 0.1460 0.2124 -0.6325
H -0.2415 1.4274 1.7147
O 2.9173 2.2433 -2.6174
H -0.0665 2.4260 -0.7949
H -1.2667 0.4529 3.7678
H 0.3071 -1.1575 -2.4056
O 2.7938 0.1948 -3.3253
C -0.5846 0.4018 1.7151
H 1.5752 1.8921 -0.3618
N 2.3294 1.1866 -2.7870
C 0.9032 1.1211 -2.3314
H -0.7875 -2.3043 -0.3152
H 0.3386 1.6314 -3.1098
C -0.8886 -1.6980 0.5744
C 0.6607 1.6206 -0.8848
H -1.7970 -3.2676 1.7461
C -1.1526 -0.1303 2.8666
C -1.5759 -1.4454 2.8411
C -0.4484 -0.3695 0.5596

**CC(C)(C)C/N=C\C(F)(F)F, C7H12F3N**

Rotational constants (GHz): 2.223, 0.565, 0.550

23
CC(C)(C)C/N=C\C(F)(F)F C7H12F3N
C -0.1457 0.7693 -0.1343
H 2.0801 -0.3923 2.2502
H 1.4970 -2.1876 0.5669
H 2.0968 0.0486 -1.4718
H 0.4809 -1.8010 -0.8258
H 0.0908 1.8219 0.0392
C 0.6689 -1.5670 0.2236
H 3.1006 -0.3371 -0.0724
H 2.5088 1.3094 -0.3031
C 1.2552 0.2151 1.8763
H -3.3606 0.0877 0.5933
H -0.2338 0.6167 -1.2120
H 0.3707 0.0043 2.4737
H 1.5189 1.2648 2.0161
C 2.2500 0.2550 -0.4114
F -4.0079 0.0534 -1.7346
C 1.0063 -0.0895 0.4026
N -1.3741 0.5038 0.5976
F -2.3782 1.4198 -2.0778
C -2.7121 0.2653 -1.4943
C -2.4683 0.2847 0.0069
H -0.2169 -1.8382 0.7979
F -2.0275 -0.7071 -2.1066

**Cl[C@H]1CC[C@H](Oc2ccccc2)C1, C11H13ClO**

Rotational constants (GHz): 2.200, 0.306, 0.291

26
Cl[C@H]1CC[C@H](Oc2ccccc2)C1 C11H13ClO
H 2.3403 1.5315 2.6154
C 0.7877 0.4524 1.4790
C -0.2525 -1.2395 -2.4059
H 0.5706 2.6956 -0.5599
H 1.2394 -0.4688 1.1176
C -0.2316 1.0034 0.4621
C 0.9620 2.8384 1.5310
C 1.8026 1.5799 1.6720
H 0.1873 -0.5612 -3.1226
C -0.9987 -1.6452 -0.1461
C -0.6392 -2.5191 -2.7651
O -0.0292 0.4814 -0.8495
H -0.8725 3.1116 0.3706
H -0.4957 -2.8503 -3.7838
H -1.5147 -4.3730 -2.1074
H 0.2880 0.2371 2.4229
C -0.4343 -0.7959 -1.0945
H -1.2579 0.7966 0.7661
C 0.0338 2.5128 0.3724
H -1.8256 -3.5835 0.2167
C -1.3864 -2.9306 -0.5246
H 2.5306 1.5757 0.8576
Cl 0.0074 3.1077 3.0367
H -1.1353 -1.3299 0.8767
H 1.5358 3.7480 1.3883
C -1.2121 -3.3752 -1.8256